Effects of one substituent (computed, isolated molecules, 298.15 K, machine-learned potential, ±0.7 kcal/mol)

**Bond dissociation enthalpy**

| substituent | molecule | product | bond dissociation enthalpy (kcal/mol) |
| --- | --- | --- | --- |
| ethyl | CCC(C)CCCc1ccccc1 | CC[C](C)CCCc1ccccc1 + [H] | 96.0 |
| acetyl | CC(=O)C(C)CCCc1ccccc1 | C[C](CCCc1ccccc1)C(C)=O + [H] | 88.2 |
| methylthio | CSC(C)CCCc1ccccc1 | CS[C](C)CCCc1ccccc1 + [H] | 91.6 |
| formyl | CC(C=O)CCCc1ccccc1 | C[C](C=O)CCCc1ccccc1 + [H] | 85.3 |
| fluoro | CC(F)CCCc1ccccc1 | C[C](F)CCCc1ccccc1 + [H] | 97.7 |
| benzyl | CC(CCCc1ccccc1)Cc1ccccc1 | C[C](CCCc1ccccc1)Cc1ccccc1 + [H] | 96.7 |
| methoxy | COC(C)CCCc1ccccc1 | CO[C](C)CCCc1ccccc1 + [H] | 94.3 |
| methylsulfonyl | CC(CCCc1ccccc1)S(C)(=O)=O | C[C](CCCc1ccccc1)S(C)(=O)=O + [H] | 96.5 |
| methylsulfonyloxy | CC(CCCc1ccccc1)OS(C)(=O)=O | C[C](CCCc1ccccc1)OS(C)(=O)=O + [H] | 98.0 |
| isopropyl | CC(C)C(C)CCCc1ccccc1 | C[C](CCCc1ccccc1)C(C)C + [H] | 96.6 |
| chloro | CC(Cl)CCCc1ccccc1 | C[C](Cl)CCCc1ccccc1 + [H] | 95.5 |
| acetoxy | CC(=O)OC(C)CCCc1ccccc1 | C[C](CCCc1ccccc1)OC(C)=O + [H] | 98.2 |

**Loss of hydrogen from the alcohol**

| substituent | molecule | product | reaction enthalpy (kcal/mol) |
| --- | --- | --- | --- |
| tert-butyl | CC(C)(C)C(O)C(=O)OCC(N)=O | CC(C)(C)C(=O)C(=O)OCC(N)=O + [H][H] | 21.3 |
| carbamoyl | NC(=O)COC(=O)C(O)C(N)=O | NC(=O)COC(=O)C(=O)C(N)=O + [H][H] | 28.0 |
| methylthio | CSC(O)C(=O)OCC(N)=O | CSC(=O)C(=O)OCC(N)=O + [H][H] | 15.1 |
| H | NC(=O)COC(=O)CO | NC(=O)COC(=O)C=O + [H][H] | 25.1 |
| amino | NC(=O)COC(=O)C(N)O | NC(=O)COC(=O)C(N)=O + [H][H] | 5.4 |
| acetamido | CC(=O)NC(O)C(=O)OCC(N)=O | CC(=O)NC(=O)C(=O)OCC(N)=O + [H][H] | 18.1 |
| formyl | NC(=O)COC(=O)C(O)C=O | NC(=O)COC(=O)C(=O)C=O + [H][H] | 28.7 |
| acetyl | CC(=O)C(O)C(=O)OCC(N)=O | CC(=O)C(=O)C(=O)OCC(N)=O + [H][H] | 27.4 |
| hydroxy | NC(=O)COC(=O)C(O)O | NC(=O)COC(=O)C(=O)O + [H][H] | 8.5 |
| methyl | CC(O)C(=O)OCC(N)=O | CC(=O)C(=O)OCC(N)=O + [H][H] | 20.0 |
| methylsulfonyl | CS(=O)(=O)C(O)C(=O)OCC(N)=O | CS(=O)(=O)C(=O)C(=O)OCC(N)=O + [H][H] | 31.1 |
| aminomethyl | NCC(O)C(=O)OCC(N)=O | NCC(=O)C(=O)OCC(N)=O + [H][H] | 27.2 |

**Loss of water**

| substituent | molecule | product | reaction enthalpy (kcal/mol) |
| --- | --- | --- | --- |
| 4-cyanophenyl | COCCC(O)(OC)c1ccc(C#N)cc1 | COCC=C(OC)c1ccc(C#N)cc1 + O | 18.1 |
| cyano | COCCC(O)(C#N)OC | COCC=C(C#N)OC + O | 16.7 |
| H | COCCC(O)OC | COC=CCOC + O | 17.8 |
| 4-chlorophenyl | COCCC(O)(OC)c1ccc(Cl)cc1 | COCC=C(OC)c1ccc(Cl)cc1 + O | 16.5 |
| 4-methoxyphenyl | COCCC(O)(OC)c1ccc(OC)cc1 | COCC=C(OC)c1ccc(OC)cc1 + O | 17.5 |
| 4-fluorophenyl | COCCC(O)(OC)c1ccc(F)cc1 | COCC=C(OC)c1ccc(F)cc1 + O | 17.8 |
| dimethylamino | COCCC(O)(OC)N(C)C | COCC=C(OC)N(C)C + O | 19.3 |
| acetamido | COCCC(O)(NC(C)=O)OC | COCC=C(NC(C)=O)OC + O | 22.6 |